Computed electron affinities of radicals (gas phase, 298.15 K, from a machine-learned potential, ±0.5 kcal/mol)

radical,anion,electron affinity (kcal/mol)
[CH2]C(=O)Nc1cc(-c2ccccc2)no1,[CH2-]C(=O)Nc1cc(-c2ccccc2)no1,53.9
CC(=O)[N]c1cc(-c2ccccc2)no1,CC(=O)[N-]c1cc(-c2ccccc2)no1,73.5
[CH2]C(=O)Nc1cc(Br)on1,[CH2-]C(=O)Nc1cc(Br)on1,53.3
CC(=O)[N]c1cc(Br)on1,CC(=O)[N-]c1cc(Br)on1,77.9
[CH2]C(=O)Nc1cc(C#N)no1,[CH2-]C(=O)Nc1cc(C#N)no1,62.2
CC(=O)[N]c1cc(C#N)no1,CC(=O)[N-]c1cc(C#N)no1,85.6
[CH2]C(=O)Nc1cc(C(=O)O)no1,[CH2-]C(=O)Nc1cc(C(=O)O)no1,60.7
CC(=O)[N]c1cc(C(=O)O)no1,CC(=O)[N-]c1cc(C(=O)O)no1,83.4
CC(=O)Nc1cc(C([O])=O)no1,CC(=O)Nc1cc(C(=O)[O-])no1,92.0
[CH2]C(=O)Nc1cc(C(C)(C)C)on1,[CH2-]C(=O)Nc1cc(C(C)(C)C)on1,47.9
CC(=O)[N]c1cc(C(C)(C)C)on1,CC(=O)[N-]c1cc(C(C)(C)C)on1,69.9
[CH2]C(=O)Nc1cc(C(C)C)on1,[CH2-]C(=O)Nc1cc(C(C)C)on1,47.8
CC(=O)[N]c1cc(C(C)C)on1,CC(=O)[N-]c1cc(C(C)C)on1,69.7